## Calculated conformers (gas phase, atoms numbered as in the SMILES, hydrogens last, ±0.1 kcal/mol)

### CC(C)[C@H]1CCC(=O)[C@@H](CN)C1

conformer	shape	relative energy (kcal/mol)
1	C1-C2-C4-C5 166°; C7-C9-C10-N11 -66°; C9-C10-N11-H28 -170°	0.00
2	C1-C2-C4-C5 179°; C7-C9-C10-N11 -66°; C9-C10-N11-H28 -170°	0.02
3	C1-C2-C4-C5 -57°; C7-C9-C10-N11 64°; C9-C10-N11-H28 -76°	0.23
4	C1-C2-C4-C5 -66°; C7-C9-C10-N11 65°; C9-C10-N11-H28 -75°	0.25
5	C1-C2-C4-C5 180°; C7-C9-C10-N11 -65°; C9-C10-N11-H28 60°	0.76

### CC(C)[C@H]1CCC(=O)[C@H](Cc2ccccc2)C1

conformer	shape	relative energy (kcal/mol)
1	C1-C2-C4-C5 65°; C7-C9-C10-C11 172°; C9-C10-C11-C12 -73°	0.00
2	C1-C2-C4-C5 56°; C7-C9-C10-C11 -78°; C9-C10-C11-C12 -95°	1.28
3	C1-C2-C4-C5 65°; C7-C9-C10-C11 -79°; C9-C10-C11-C12 83°	1.29
4	C1-C2-C4-C5 -70°; C7-C9-C10-C11 173°; C9-C10-C11-C12 -74°	2.26
5	C1-C2-C4-C5 55°; C7-C9-C10-C11 176°; C9-C10-C11-C12 -76°	2.77

### CC(C)[C@H]1CCC(=O)[C@@H](Cc2ccccc2)C1

conformer	shape	relative energy (kcal/mol)
1	C1-C2-C4-C5 167°; C7-C9-C10-C11 -174°; C9-C10-C11-C12 -102°	0.00
2	C1-C2-C4-C5 -59°; C7-C9-C10-C11 -174°; C9-C10-C11-C12 -103°	0.13

### CC(C)[C@H]1CCC(=O)[C@H](F)C1

conformer	shape	relative energy (kcal/mol)
1	C1-C2-C4-C5 -58°	0.00
2	C1-C2-C4-C5 57°	0.03
3	C1-C2-C4-C5 162°	4.25
4	C1-C2-C4-C5 46°	4.44
5	C1-C2-C4-C5 -174°	5.90

### CC(C)[C@H]1CCC(=O)[C@H]([N+](=O)[O-])C1

conformer	shape	relative energy (kcal/mol)
1	C1-C2-C4-C5 -58°; C7-C9-N10-O11 -164°	0.00
2	C1-C2-C4-C5 -179°; C7-C9-N10-O11 -87°	0.97
3	C1-C2-C4-C5 162°; C7-C9-N10-O11 -80°	3.45
4	C1-C2-C4-C5 57°; C7-C9-N10-O11 -77°	3.50
5	C1-C2-C4-C5 170°; C7-C9-N10-O11 -82°	3.66

### CC(C)[C@H]1CCC(=O)[C@@H]([N+](=O)[O-])C1

conformer	shape	relative energy (kcal/mol)
1	C1-C2-C4-C5 166°; C7-C9-N10-O11 -90°	0.00
2	C1-C2-C4-C5 66°; C7-C9-N10-O11 87°	0.03
3	C1-C2-C4-C5 -50°; C7-C9-N10-O11 -24°	3.08
4	C1-C2-C4-C5 -57°; C7-C9-N10-O11 77°	3.67
5	C1-C2-C4-C5 57°; C7-C9-N10-O11 -135°	3.80